Calculated positions (Å), relaxed molecules. Atoms in the order of the SMILES, hydrogens last

| atom | x (Å) | y (Å) | z (Å) |
| --- | --- | --- | --- |
| C1 | -3.29 | -1.51 | 1.95 |
| O2 | -2.37 | -1.39 | 0.89 |
| C3 | -1.45 | -0.34 | 1.11 |
| C4 | -0.47 | -0.35 | -0.05 |
| N5 | -1.20 | 0.01 | -1.25 |
| O6 | 0.12 | -1.65 | -0.12 |
| C7 | 0.65 | 0.65 | 0.22 |
| C8 | 1.56 | 1.02 | -0.95 |
| C9 | 2.50 | 2.14 | -0.52 |
| C10 | 2.36 | -0.16 | -1.49 |
| H11 | -3.89 | -0.60 | 2.05 |
| H12 | -2.78 | -1.71 | 2.89 |
| H13 | -3.95 | -2.34 | 1.71 |
| H14 | -0.91 | -0.51 | 2.05 |
| H15 | -1.97 | 0.62 | 1.16 |
| H16 | -2.00 | -0.59 | -1.34 |
| H17 | -0.62 | -0.13 | -2.06 |
| H18 | -0.60 | -2.28 | -0.02 |
| H19 | 0.18 | 1.57 | 0.59 |
| H20 | 1.26 | 0.25 | 1.03 |
| H21 | 0.92 | 1.42 | -1.75 |
| H22 | 3.14 | 1.80 | 0.29 |
| H23 | 3.14 | 2.45 | -1.35 |
| H24 | 1.95 | 3.01 | -0.17 |
| H25 | 1.72 | -0.96 | -1.86 |
| H26 | 2.98 | -0.58 | -0.70 |
| H27 | 3.01 | 0.17 | -2.30 |

Bonds of each atom but hydrogen, with their lengths:
C1: O2 1.41, H11 1.09, H12 1.09, H13 1.09
O2: C1 1.41, C3 1.41
C3: O2 1.41, C4 1.52, H14 1.10, H15 1.09
C4: C3 1.52, N5 1.45, O6 1.43, C7 1.53
N5: C4 1.45, H16 1.00, H17 1.01
O6: C4 1.43, H18 0.96
C7: C4 1.53, C8 1.53, H19 1.10, H20 1.09
C8: C7 1.53, C9 1.52, C10 1.52, H21 1.10
C9: C8 1.52, H22 1.09, H23 1.09, H24 1.09
C10: C8 1.52, H25 1.09, H26 1.09, H27 1.09

SMILES: COC[C@](N)(O)CC(C)C

| atom | x (Å) | y (Å) | z (Å) |
| --- | --- | --- | --- |
| C1 | 2.33 | -1.97 | 2.10 |
| C2 | 1.36 | -1.82 | 1.02 |
| C3 | 0.57 | -1.68 | 0.12 |
| C4 | -0.40 | -1.47 | -0.94 |
| C5 | -1.85 | -1.59 | -0.47 |
| O6 | -2.62 | -0.89 | -1.47 |
| C7 | -1.84 | 0.00 | -2.13 |
| O8 | -2.26 | 0.70 | -2.99 |
| C9 | -0.41 | -0.07 | -1.59 |
| C10 | -0.14 | 1.05 | -0.62 |
| C11 | 1.17 | 1.45 | -0.38 |
| C12 | 1.41 | 2.45 | 0.56 |
| N13 | 0.45 | 3.06 | 1.26 |
| C14 | -0.81 | 2.67 | 1.01 |
| C15 | -1.15 | 1.69 | 0.09 |
| H16 | 3.09 | -2.71 | 1.85 |
| H17 | 2.82 | -1.02 | 2.30 |
| H18 | 1.83 | -2.29 | 3.02 |
| H19 | -0.24 | -2.20 | -1.74 |
| H20 | -1.99 | -1.10 | 0.49 |
| H21 | -2.21 | -2.61 | -0.43 |
| H22 | 0.28 | 0.00 | -2.42 |
| H23 | 1.99 | 0.99 | -0.90 |
| H24 | 2.42 | 2.77 | 0.76 |
| H25 | -1.58 | 3.18 | 1.58 |
| H26 | -2.19 | 1.44 | -0.06 |

Bonds of each atom but hydrogen, with their lengths:
C1: C2 1.46, H16 1.09, H17 1.09, H18 1.09
C2: C1 1.46, C3 1.21
C3: C2 1.21, C4 1.45
C4: C3 1.45, C5 1.53, C9 1.54, H19 1.09
C5: C4 1.53, O6 1.44, H20 1.09, H21 1.08
O6: C5 1.44, C7 1.36
C7: O6 1.36, O8 1.19, C9 1.53
O8: C7 1.19
C9: C4 1.54, C7 1.53, C10 1.51, H22 1.08
C10: C9 1.51, C11 1.39, C15 1.39
C11: C10 1.39, C12 1.39, H23 1.07
C12: C11 1.39, N13 1.34, H24 1.08
N13: C12 1.34, C14 1.34
C14: N13 1.34, C15 1.39, H25 1.09
C15: C10 1.39, C14 1.39, H26 1.08

Double bond: C7=O8
Triple bond: C2#C3
Aromatic bonds: C10:C11, C10:C15, C11:C12, C12:N13, N13:C14, C14:C15

SMILES: CC#C[C@H]1COC(=O)[C@H]1c1ccncc1

| atom | x (Å) | y (Å) | z (Å) |
| --- | --- | --- | --- |
| O1 | -1.78 | 0.86 | -0.70 |
| C2 | -0.68 | 0.78 | -0.21 |
| C3 | -0.06 | 1.80 | 0.67 |
| C4 | -0.72 | 2.92 | 0.96 |
| C5 | -0.20 | 4.00 | 1.85 |
| O6 | 1.04 | 3.71 | 2.46 |
| O7 | 0.16 | -0.25 | -0.41 |
| C8 | -0.36 | -1.29 | -1.27 |
| C9 | 0.69 | -2.34 | -1.40 |
| C10 | 0.24 | -3.75 | -1.64 |
| C11 | 0.83 | -3.36 | -0.31 |
| H12 | 0.94 | 1.60 | 1.04 |
| H13 | -1.70 | 3.06 | 0.54 |
| H14 | -0.96 | 4.24 | 2.60 |
| H15 | -0.04 | 4.90 | 1.26 |
| H16 | 0.91 | 2.96 | 3.05 |
| H17 | -1.27 | -1.69 | -0.82 |
| H18 | -0.62 | -0.84 | -2.23 |
| H19 | 1.60 | -2.02 | -1.90 |
| H20 | -0.82 | -3.93 | -1.68 |
| H21 | 0.83 | -4.36 | -2.30 |
| H22 | 1.82 | -3.71 | -0.08 |
| H23 | 0.16 | -3.28 | 0.53 |

Bonds of each atom but hydrogen, with their lengths:
O1: C2 1.21
C2: O1 1.21, C3 1.48, O7 1.34
C3: C2 1.48, C4 1.33, H12 1.08
C4: C3 1.33, C5 1.49, H13 1.08
C5: C4 1.49, O6 1.41, H14 1.09, H15 1.09
O6: C5 1.41, H16 0.96
O7: C2 1.34, C8 1.45
C8: O7 1.45, C9 1.49, H17 1.09, H18 1.09
C9: C8 1.49, C10 1.50, C11 1.50, H19 1.09
C10: C9 1.50, C11 1.51, H20 1.08, H21 1.08
C11: C9 1.50, C10 1.51, H22 1.07, H23 1.08

Double bonds: O1=C2, C3=C4

SMILES: O=C(/C=C/CO)OCC1CC1

| atom | x (Å) | y (Å) | z (Å) |
| --- | --- | --- | --- |
| C1 | 1.01 | 2.17 | -1.56 |
| C2 | 1.08 | 0.75 | -1.07 |
| O3 | 0.90 | -0.20 | -1.81 |
| C4 | 1.44 | 0.56 | 0.39 |
| C5 | 1.02 | -0.79 | 0.96 |
| C6 | -0.36 | -0.80 | 1.63 |
| S7 | -1.75 | -0.35 | 0.63 |
| C8 | -1.79 | -1.55 | -0.67 |
| O9 | -2.92 | -0.52 | 1.44 |
| O10 | -1.48 | 0.94 | 0.04 |
| H11 | 0.12 | 2.63 | -1.12 |
| H12 | 1.88 | 2.73 | -1.22 |
| H13 | 0.94 | 2.19 | -2.64 |
| H14 | 2.53 | 0.65 | 0.43 |
| H15 | 1.04 | 1.39 | 0.97 |
| H16 | 1.73 | -1.10 | 1.73 |
| H17 | 1.06 | -1.54 | 0.17 |
| H18 | -0.41 | -0.08 | 2.45 |
| H19 | -0.59 | -1.78 | 2.04 |
| H20 | -2.65 | -1.29 | -1.27 |
| H21 | -1.93 | -2.53 | -0.22 |
| H22 | -0.88 | -1.48 | -1.25 |

Bonds of each atom but hydrogen, with their lengths:
C1: C2 1.50, H11 1.09, H12 1.09, H13 1.08
C2: C1 1.50, O3 1.22, C4 1.52
O3: C2 1.22
C4: C2 1.52, C5 1.52, H14 1.09, H15 1.09
C5: C4 1.52, C6 1.53, H16 1.09, H17 1.09
C6: C5 1.53, S7 1.77, H18 1.09, H19 1.09
S7: C6 1.77, C8 1.77, O9 1.43, O10 1.44
C8: S7 1.77, H20 1.08, H21 1.09, H22 1.08
O9: S7 1.43
O10: S7 1.44

Double bonds: C2=O3, S7=O9, S7=O10

SMILES: CC(=O)CCCS(C)(=O)=O